**Calculated heats of reaction (gas phase, 298.15 K, machine-learned potential, ±0.7 kcal/mol)**

reaction: ΔH (kcal/mol)
COC(=O)c1[nH]nc(OC)c1[N+](=O)[O-] + O (water) → COC(=O)c1cc(OC)n[nH]1 + O[N+](=O)[O-] (nitric acid): 20.0
CO (methanol) + COc1cc(C(=O)O)[nH]n1 → COC(=O)c1cc(OC)n[nH]1 + O (water): -5.2
COC=O (methyl formate) + COc1cc(C)[nH]n1 → COC(=O)c1cc(OC)n[nH]1 + C (methane): -9.0
COc1cc(C(=O)OCCl)[nH]n1 + Cl (hydrogen chloride) → COC(=O)c1cc(OC)n[nH]1 + ClCl (chlorine): 27.6
COC(=O)c1cc(OCCl)n[nH]1 + Cl (hydrogen chloride) → COC(=O)c1cc(OC)n[nH]1 + ClCl (chlorine): 29.2
COC(=O)c1[nH]nc(OC)c1Cl + Cl (hydrogen chloride) → COC(=O)c1cc(OC)n[nH]1 + ClCl (chlorine): 23.9
CC (ethane) + CSc1ncccc1OC=O → CSc1ncccc1OC(C)=O + C (methane): -10.8
CSc1nccc(Cl)c1OC(C)=O + Cl (hydrogen chloride) → CSc1ncccc1OC(C)=O + ClCl (chlorine): 28.3
CC(=O)Oc1cccnc1SCCl + Cl (hydrogen chloride) → CSc1ncccc1OC(C)=O + ClCl (chlorine): 25.8
CSc1ncccc1OC(=O)CCl + Cl (hydrogen chloride) → CSc1ncccc1OC(C)=O + ClCl (chlorine): 22.6
CC(=O)O (acetic acid) + CSc1ncccc1O → CSc1ncccc1OC(C)=O + O (water): 2.7
CSc1nc([N+](=O)[O-])ccc1OC(C)=O + O (water) → CSc1ncccc1OC(C)=O + O[N+](=O)[O-] (nitric acid): 28.9
CSc1nc(Cl)ccc1OC(C)=O + Cl (hydrogen chloride) → CSc1ncccc1OC(C)=O + ClCl (chlorine): 30.3
CC(=O)Oc1cccnc1S(C)=O + O (water) → CSc1ncccc1OC(C)=O + OO (hydrogen peroxide): 48.1